# Conformers, calculated (isolated molecules, atoms numbered as in the SMILES, hydrogens last, from a machine-learned potential, ±0.1 kcal/mol)

## COC[C@@H]1C(=O)NC(=O)[C@@H]1C(F)(F)F

{"conformer": "1", "shape": "C1-O2-C3-C4 173°; O2-C3-C4-C5 52°; C8-C10-C11-F12 67°", "delta_e_kcal_per_mol": 0.00}
{"conformer": "2", "shape": "C1-O2-C3-C4 -176°; O2-C3-C4-C5 -165°; C8-C10-C11-F12 58°", "delta_e_kcal_per_mol": 0.50}
{"conformer": "3", "shape": "C1-O2-C3-C4 -176°; O2-C3-C4-C5 -168°; C8-C10-C11-F12 177°", "delta_e_kcal_per_mol": 2.47}
{"conformer": "4", "shape": "C1-O2-C3-C4 178°; O2-C3-C4-C5 -67°; C8-C10-C11-F12 -54°", "delta_e_kcal_per_mol": 3.29}

## COC[C@@H]1C(=O)NC(=O)[C@H]1C(N)=O

{"conformer": "1", "shape": "C1-O2-C3-C4 -176°; O2-C3-C4-C5 65°; C8-C10-C11-N12 -44°; C10-C11-N12-H22 17°; hydrogen bond N12-H···O9 2.08 Å", "delta_e_kcal_per_mol": 0.00}
{"conformer": "2", "shape": "C1-O2-C3-C4 73°; O2-C3-C4-C5 171°; C8-C10-C11-N12 -49°; C10-C11-N12-H22 16°; hydrogen bond N12-H···O9 2.11 Å", "delta_e_kcal_per_mol": 1.79}

## COC[C@@H]1C(=O)NC(=O)[C@H]1C1CCC1

{"conformer": "1", "shape": "C1-O2-C3-C4 -175°; O2-C3-C4-C5 62°; C8-C10-C11-C12 -173°", "delta_e_kcal_per_mol": 0.00}
{"conformer": "2", "shape": "C1-O2-C3-C4 -176°; O2-C3-C4-C5 62°; C8-C10-C11-C12 66°", "delta_e_kcal_per_mol": 0.05}
{"conformer": "3", "shape": "C1-O2-C3-C4 -175°; O2-C3-C4-C5 62°; C8-C10-C11-C12 -59°", "delta_e_kcal_per_mol": 0.18}
{"conformer": "4", "shape": "C1-O2-C3-C4 179°; O2-C3-C4-C5 -178°; C8-C10-C11-C12 -173°", "delta_e_kcal_per_mol": 0.64}
{"conformer": "5", "shape": "C1-O2-C3-C4 180°; O2-C3-C4-C5 -178°; C8-C10-C11-C12 49°", "delta_e_kcal_per_mol": 0.75}

## COC[C@@H]1C(=O)NC(=O)[C@@H]1CC#N

{"conformer": "1", "shape": "C1-O2-C3-C4 -174°; O2-C3-C4-C5 59°; C8-C10-C11-C12 174°", "delta_e_kcal_per_mol": 0.00}
{"conformer": "2", "shape": "C1-O2-C3-C4 177°; O2-C3-C4-C5 -176°; C8-C10-C11-C12 -56°", "delta_e_kcal_per_mol": 2.00}
{"conformer": "3", "shape": "C1-O2-C3-C4 76°; O2-C3-C4-C5 179°; C8-C10-C11-C12 168°", "delta_e_kcal_per_mol": 2.85}
{"conformer": "4", "shape": "C1-O2-C3-C4 81°; O2-C3-C4-C5 -178°; C8-C10-C11-C12 -56°", "delta_e_kcal_per_mol": 3.53}
{"conformer": "5", "shape": "C1-O2-C3-C4 177°; O2-C3-C4-C5 52°; C8-C10-C11-C12 -62°", "delta_e_kcal_per_mol": 3.55}

## COC[C@@H]1C(=O)NC(=O)[C@@H]1S(C)(=O)=O

{"conformer": "1", "shape": "C1-O2-C3-C4 -166°; O2-C3-C4-C5 -164°; C8-C10-S11-C12 61°", "delta_e_kcal_per_mol": 0.00}
{"conformer": "2", "shape": "C1-O2-C3-C4 166°; O2-C3-C4-C5 51°; C8-C10-S11-C12 64°", "delta_e_kcal_per_mol": 0.27}
{"conformer": "3", "shape": "C1-O2-C3-C4 -180°; O2-C3-C4-C5 63°; C8-C10-S11-C12 -32°", "delta_e_kcal_per_mol": 0.72}
{"conformer": "4", "shape": "C1-O2-C3-C4 170°; O2-C3-C4-C5 -80°; C8-C10-S11-C12 58°", "delta_e_kcal_per_mol": 2.01}

## COC[C@@H]1C(=O)NC(=O)[C@H]1S(C)(=O)=O

{"conformer": "1", "shape": "C1-O2-C3-C4 -176°; O2-C3-C4-C5 65°; C8-C10-S11-C12 -65°", "delta_e_kcal_per_mol": 0.00}
{"conformer": "2", "shape": "C1-O2-C3-C4 74°; O2-C3-C4-C5 172°; C8-C10-S11-C12 -68°", "delta_e_kcal_per_mol": 1.74}
{"conformer": "3", "shape": "C1-O2-C3-C4 177°; O2-C3-C4-C5 175°; C8-C10-S11-C12 -67°", "delta_e_kcal_per_mol": 3.02}
{"conformer": "4", "shape": "C1-O2-C3-C4 -178°; O2-C3-C4-C5 65°; C8-C10-S11-C12 40°", "delta_e_kcal_per_mol": 3.87}